Calculated electron affinities of radicals (gas phase, 298.15 K, ±0.7 kcal/mol)

radical,anion,electron affinity (kcal/mol)
N#C[C]1NCCC1Cc1cccc2c1CCC(B(O)O)N2,N#C[C-]1NCCC1Cc1cccc2c1CCC(B(O)O)N2,21.2
N#C[C]1NCCC(B(O)O)C1NN,N#C[C-]1NCCC(B(O)O)C1NN,31.2
N#CC1[N]CCC1Cc1cccc2c1CCC(B(O)O)N2,N#CC1[N-]CCC1Cc1cccc2c1CCC(B(O)O)N2,36.2
N#CC1[N]CCC(B(O)O)C1NN,N#CC1[N-]CCC(B(O)O)C1NN,43.8
N#CC1NCCC1Cc1cccc2c1CCC(B(O)O)[N]2,N#CC1NCCC1Cc1cccc2c1CCC(B(O)O)[N-]2,45.7
N#CC1NCCC1Cc1cccc2c1CCC(B([O])O)N2,N#CC1NCCC1Cc1cccc2c1CCC(B([O-])O)N2,64.8
N#CC1NCCC(B([O])O)C1NN,N#CC1NCCC(B([O-])O)C1NN,73.0